Bond dissociation enthalpies (calculated, gas phase, 298.15 K, some bonds left out, ±2 kJ/mol)

COC1CNCC2CCCCC21C(=O)Nc1ncn[nH]1:

{"bond": "C-N", "radicals_formed": "COC1CNCC2CCCCC21C([NH])=O + [c]1ncn[nH]1", "bond_dissociation_enthalpy_kj_per_mol": 518.0}
{"bond": "C-H", "radicals_formed": "COC1CNCC2CCCCC21C(=O)Nc1n[c]n[nH]1 + [H]", "bond_dissociation_enthalpy_kj_per_mol": 495.8}
{"bond": "N-H", "radicals_formed": "COC1CNCC2CCCCC21C(=O)NC1=NC=N[N]1 + [H]", "bond_dissociation_enthalpy_kj_per_mol": 434.7}
{"bond": "N-H", "radicals_formed": "COC1CNCC2CCCCC21C(=O)[N]c1ncn[nH]1 + [H]", "bond_dissociation_enthalpy_kj_per_mol": 432.5}
{"bond": "C-H", "radicals_formed": "COC1CNCC2CC[CH]CC21C(=O)Nc1ncn[nH]1 + [H]", "bond_dissociation_enthalpy_kj_per_mol": 415.0}
{"bond": "C-H", "radicals_formed": "COC1CNCC2[CH]CCCC21C(=O)Nc1ncn[nH]1 + [H]", "bond_dissociation_enthalpy_kj_per_mol": 413.6}
{"bond": "C-H", "radicals_formed": "COC1CNCC2C[CH]CCC21C(=O)Nc1ncn[nH]1 + [H]", "bond_dissociation_enthalpy_kj_per_mol": 413.0}
{"bond": "C-H", "radicals_formed": "COC1CNCC2CCC[CH]C21C(=O)Nc1ncn[nH]1 + [H]", "bond_dissociation_enthalpy_kj_per_mol": 411.7}
{"bond": "C-H", "radicals_formed": "[CH2]OC1CNCC2CCCCC21C(=O)Nc1ncn[nH]1 + [H]", "bond_dissociation_enthalpy_kj_per_mol": 404.0}
{"bond": "C-H", "radicals_formed": "COC1CNC[C]2CCCCC21C(=O)Nc1ncn[nH]1 + [H]", "bond_dissociation_enthalpy_kj_per_mol": 402.5}
{"bond": "C-H", "radicals_formed": "CO[C]1CNCC2CCCCC12C(=O)Nc1ncn[nH]1 + [H]", "bond_dissociation_enthalpy_kj_per_mol": 400.3}
{"bond": "N-H", "radicals_formed": "COC1C[N]CC2CCCCC21C(=O)Nc1ncn[nH]1 + [H]", "bond_dissociation_enthalpy_kj_per_mol": 397.0}
{"bond": "C-H", "radicals_formed": "COC1CN[CH]C2CCCCC21C(=O)Nc1ncn[nH]1 + [H]", "bond_dissociation_enthalpy_kj_per_mol": 386.7}
{"bond": "C-H", "radicals_formed": "COC1[CH]NCC2CCCCC21C(=O)Nc1ncn[nH]1 + [H]", "bond_dissociation_enthalpy_kj_per_mol": 379.7}
{"bond": "C-C", "radicals_formed": "COC1CNCC2CCCC[C]21 + O=[C]Nc1ncn[nH]1", "bond_dissociation_enthalpy_kj_per_mol": 372.9}
{"bond": "C-N", "radicals_formed": "COC1CNCC2CCCCC21[C]=O + [NH]c1ncn[nH]1", "bond_dissociation_enthalpy_kj_per_mol": 367.4}
{"bond": "C-O", "radicals_formed": "C[O] + O=C(Nc1ncn[nH]1)C12[CH]CNCC1CCCC2", "bond_dissociation_enthalpy_kj_per_mol": 362.4}
{"bond": "C-O", "radicals_formed": "[CH3] + [O]C1CNCC2CCCCC12C(=O)Nc1ncn[nH]1", "bond_dissociation_enthalpy_kj_per_mol": 330.2}

CS(=O)CO[SiH2]C(C)(C)C:

{"bond": "C-H", "radicals_formed": "[CH2]S(=O)CO[SiH2]C(C)(C)C + [H]", "bond_dissociation_enthalpy_kj_per_mol": 427.3}
{"bond": "C-H", "radicals_formed": "[CH2]C(C)(C)[SiH2]OCS(C)=O + [H]", "bond_dissociation_enthalpy_kj_per_mol": 411.3}
{"bond": "C-O", "radicals_formed": "[CH2]S(C)=O + CC(C)(C)[SiH2][O]", "bond_dissociation_enthalpy_kj_per_mol": 396.8}
{"bond": "C-H", "radicals_formed": "CS(=O)[CH]O[SiH2]C(C)(C)C + [H]", "bond_dissociation_enthalpy_kj_per_mol": 394.4}
{"bond": "Si-H", "radicals_formed": "CS(=O)CO[SiH]C(C)(C)C + [H]", "bond_dissociation_enthalpy_kj_per_mol": 391.1}
{"bond": "C-Si", "radicals_formed": "CS(=O)CO[SiH2] + C[C](C)C", "bond_dissociation_enthalpy_kj_per_mol": 340.0}
{"bond": "C-C", "radicals_formed": "C[C](C)[SiH2]OCS(C)=O + [CH3]", "bond_dissociation_enthalpy_kj_per_mol": 339.6}
{"bond": "C-S", "radicals_formed": "[CH3] + CC(C)(C)[SiH2]OC[S]=O", "bond_dissociation_enthalpy_kj_per_mol": 235.7}
{"bond": "C-S", "radicals_formed": "C[S]=O + [CH2]O[SiH2]C(C)(C)C", "bond_dissociation_enthalpy_kj_per_mol": 213.0}

NNc1c(S(=O)(=O)CCl)nnc(O)c1O:

{"bond": "C-O", "radicals_formed": "NNc1c(O)[c]nnc1S(=O)(=O)CCl + [OH]", "bond_dissociation_enthalpy_kj_per_mol": 482.4}
{"bond": "C-O", "radicals_formed": "NNc1[c]c(O)nnc1S(=O)(=O)CCl + [OH]", "bond_dissociation_enthalpy_kj_per_mol": 472.7}
{"bond": "C-H", "radicals_formed": "NNc1c(S(=O)(=O)[CH]Cl)nnc(O)c1O + [H]", "bond_dissociation_enthalpy_kj_per_mol": 412.5}
{"bond": "O-H", "radicals_formed": "NNc1c(S(=O)(=O)CCl)nnc([O])c1O + [H]", "bond_dissociation_enthalpy_kj_per_mol": 402.0}
{"bond": "C-N", "radicals_formed": "[NH]N + O=S(=O)(CCl)c1[c]c(O)c(O)nn1", "bond_dissociation_enthalpy_kj_per_mol": 389.3}
{"bond": "N-H", "radicals_formed": "N[N]c1c(S(=O)(=O)CCl)nnc(O)c1O + [H]", "bond_dissociation_enthalpy_kj_per_mol": 350.5}
{"bond": "C-Cl", "radicals_formed": "[CH2]S(=O)(=O)c1nnc(O)c(O)c1NN + [Cl]", "bond_dissociation_enthalpy_kj_per_mol": 346.3}
{"bond": "O-H", "radicals_formed": "NNc1c(S(=O)(=O)CCl)nnc(O)c1[O] + [H]", "bond_dissociation_enthalpy_kj_per_mol": 342.7}
{"bond": "C-S", "radicals_formed": "NNc1[c]nnc(O)c1O + O=[S](=O)CCl", "bond_dissociation_enthalpy_kj_per_mol": 337.2}
{"bond": "N-H", "radicals_formed": "[NH]Nc1c(S(=O)(=O)CCl)nnc(O)c1O + [H]", "bond_dissociation_enthalpy_kj_per_mol": 330.8}
{"bond": "C-S", "radicals_formed": "NNc1c([S](=O)=O)nnc(O)c1O + [CH2]Cl", "bond_dissociation_enthalpy_kj_per_mol": 286.1}
{"bond": "N-N", "radicals_formed": "[NH2] + [NH]c1c(S(=O)(=O)CCl)nnc(O)c1O", "bond_dissociation_enthalpy_kj_per_mol": 244.3}

C=CCC1CCC(CC#N)C1=O:

{"bond": "C-C", "radicals_formed": "[CH2]C1CCC(CC=C)C1=O + [C]#N", "bond_dissociation_enthalpy_kj_per_mol": 507.1}
{"bond": "C-H", "radicals_formed": "[CH]=CCC1CCC(CC#N)C1=O + [H]", "bond_dissociation_enthalpy_kj_per_mol": 465.3}
{"bond": "C-H", "radicals_formed": "C=[C]CC1CCC(CC#N)C1=O + [H]", "bond_dissociation_enthalpy_kj_per_mol": 451.0}
{"bond": "C-C", "radicals_formed": "[CH]=C + [CH2]C1CCC(CC#N)C1=O", "bond_dissociation_enthalpy_kj_per_mol": 423.2}
{"bond": "C-H", "radicals_formed": "C=CCC1C[CH]C(CC#N)C1=O + [H]", "bond_dissociation_enthalpy_kj_per_mol": 413.9}
{"bond": "C-H", "radicals_formed": "C=CCC1[CH]CC(CC#N)C1=O + [H]", "bond_dissociation_enthalpy_kj_per_mol": 413.5}
{"bond": "C-H", "radicals_formed": "C=CCC1CCC([CH]C#N)C1=O + [H]", "bond_dissociation_enthalpy_kj_per_mol": 393.2}
{"bond": "C-H", "radicals_formed": "C=CCC1CC[C](CC#N)C1=O + [H]", "bond_dissociation_enthalpy_kj_per_mol": 373.7}
{"bond": "C-H", "radicals_formed": "C=CC[C]1CCC(CC#N)C1=O + [H]", "bond_dissociation_enthalpy_kj_per_mol": 366.7}
{"bond": "C-H", "radicals_formed": "C=C[CH]C1CCC(CC#N)C1=O + [H]", "bond_dissociation_enthalpy_kj_per_mol": 364.8}
{"bond": "C-C", "radicals_formed": "C=CCC1CC[CH]C1=O + [CH2]C#N", "bond_dissociation_enthalpy_kj_per_mol": 316.0}
{"bond": "C-C", "radicals_formed": "[CH2]C=C + N#CCC1CC[CH]C1=O", "bond_dissociation_enthalpy_kj_per_mol": 278.9}

CS(=O)(=O)c1ccc(C(=O)O)nn1:

{"bond": "C-H", "radicals_formed": "CS(=O)(=O)c1c[c]c(C(=O)O)nn1 + [H]", "bond_dissociation_enthalpy_kj_per_mol": 482.9}
{"bond": "C-H", "radicals_formed": "CS(=O)(=O)c1[c]cc(C(=O)O)nn1 + [H]", "bond_dissociation_enthalpy_kj_per_mol": 482.3}
{"bond": "O-H", "radicals_formed": "CS(=O)(=O)c1ccc(C([O])=O)nn1 + [H]", "bond_dissociation_enthalpy_kj_per_mol": 475.7}
{"bond": "C-O", "radicals_formed": "CS(=O)(=O)c1ccc([C]=O)nn1 + [OH]", "bond_dissociation_enthalpy_kj_per_mol": 472.3}
{"bond": "C-H", "radicals_formed": "[CH2]S(=O)(=O)c1ccc(C(=O)O)nn1 + [H]", "bond_dissociation_enthalpy_kj_per_mol": 439.2}
{"bond": "C-C", "radicals_formed": "CS(=O)(=O)c1cc[c]nn1 + O=[C]O", "bond_dissociation_enthalpy_kj_per_mol": 427.6}
{"bond": "C-S", "radicals_formed": "C[S](=O)=O + O=C(O)c1cc[c]nn1", "bond_dissociation_enthalpy_kj_per_mol": 317.4}
{"bond": "C-S", "radicals_formed": "[CH3] + O=C(O)c1ccc([S](=O)=O)nn1", "bond_dissociation_enthalpy_kj_per_mol": 312.8}

C1CC2CONC2CS1:

{"bond": "C-H", "radicals_formed": "[CH]1CSCC2NOCC12 + [H]", "bond_dissociation_enthalpy_kj_per_mol": 407.4}
{"bond": "C-H", "radicals_formed": "C1C[C]2CONC2CS1 + [H]", "bond_dissociation_enthalpy_kj_per_mol": 400.5}
{"bond": "C-H", "radicals_formed": "[CH]1ONC2CSCCC12 + [H]", "bond_dissociation_enthalpy_kj_per_mol": 391.9}
{"bond": "C-H", "radicals_formed": "[CH]1CC2CONC2CS1 + [H]", "bond_dissociation_enthalpy_kj_per_mol": 391.3}
{"bond": "C-H", "radicals_formed": "[CH]1SCCC2CONC12 + [H]", "bond_dissociation_enthalpy_kj_per_mol": 387.3}
{"bond": "C-H", "radicals_formed": "C1CC2CON[C]2CS1 + [H]", "bond_dissociation_enthalpy_kj_per_mol": 383.9}
{"bond": "N-H", "radicals_formed": "C1CC2CO[N]C2CS1 + [H]", "bond_dissociation_enthalpy_kj_per_mol": 330.3}

C=CN(O)C1CCCN(C(F)(F)F)C1C(CO)[N+](=O)[O-]:

{"bond": "C-F", "radicals_formed": "C=CN(O)C1CCCN([C](F)F)C1C(CO)[N+](=O)[O-] + [F]", "bond_dissociation_enthalpy_kj_per_mol": 528.7}
{"bond": "C-H", "radicals_formed": "[CH]=CN(O)C1CCCN(C(F)(F)F)C1C(CO)[N+](=O)[O-] + [H]", "bond_dissociation_enthalpy_kj_per_mol": 478.9}
{"bond": "C-H", "radicals_formed": "C=[C]N(O)C1CCCN(C(F)(F)F)C1C(CO)[N+](=O)[O-] + [H]", "bond_dissociation_enthalpy_kj_per_mol": 446.4}
{"bond": "O-H", "radicals_formed": "C=CN(O)C1CCCN(C(F)(F)F)C1C(C[O])[N+](=O)[O-] + [H]", "bond_dissociation_enthalpy_kj_per_mol": 446.2}
{"bond": "C-H", "radicals_formed": "C=CN(O)C1C[CH]CN(C(F)(F)F)C1C(CO)[N+](=O)[O-] + [H]", "bond_dissociation_enthalpy_kj_per_mol": 420.2}
{"bond": "C-H", "radicals_formed": "C=CN(O)C1[CH]CCN(C(F)(F)F)C1C(CO)[N+](=O)[O-] + [H]", "bond_dissociation_enthalpy_kj_per_mol": 417.9}
{"bond": "C-H", "radicals_formed": "C=CN(O)C1CC[CH]N(C(F)(F)F)C1C(CO)[N+](=O)[O-] + [H]", "bond_dissociation_enthalpy_kj_per_mol": 409.3}
{"bond": "C-H", "radicals_formed": "C=CN(O)C1CCCN(C(F)(F)F)C1[C](CO)[N+](=O)[O-] + [H]", "bond_dissociation_enthalpy_kj_per_mol": 408.9}
{"bond": "C-H", "radicals_formed": "C=CN(O)C1CCCN(C(F)(F)F)[C]1C(CO)[N+](=O)[O-] + [H]", "bond_dissociation_enthalpy_kj_per_mol": 401.7}
{"bond": "C-O", "radicals_formed": "[CH2]C(C1C(N(O)C=C)CCCN1C(F)(F)F)[N+](=O)[O-] + [OH]", "bond_dissociation_enthalpy_kj_per_mol": 397.2}
{"bond": "C-H", "radicals_formed": "C=CN(O)C1CCCN(C(F)(F)F)C1C([CH]O)[N+](=O)[O-] + [H]", "bond_dissociation_enthalpy_kj_per_mol": 392.7}
{"bond": "C-N", "radicals_formed": "C=CN(O)C1CCC[N]C1C(CO)[N+](=O)[O-] + F[C](F)F", "bond_dissociation_enthalpy_kj_per_mol": 387.9}
{"bond": "C-H", "radicals_formed": "C=CN(O)[C]1CCCN(C(F)(F)F)C1C(CO)[N+](=O)[O-] + [H]", "bond_dissociation_enthalpy_kj_per_mol": 381.3}
{"bond": "C-C", "radicals_formed": "C=CN(O)C1CCCN(C(F)(F)F)C1[CH][N+](=O)[O-] + [CH2]O", "bond_dissociation_enthalpy_kj_per_mol": 355.0}
{"bond": "C-N", "radicals_formed": "[CH]=C + O=[N+]([O-])C(CO)C1C([N]O)CCCN1C(F)(F)F", "bond_dissociation_enthalpy_kj_per_mol": 342.6}
{"bond": "C-C", "radicals_formed": "C=CN(O)C1[CH]N(C(F)(F)F)CCC1 + O=[N+]([O-])[CH]CO", "bond_dissociation_enthalpy_kj_per_mol": 335.5}
{"bond": "O-H", "radicals_formed": "C=CN([O])C1CCCN(C(F)(F)F)C1C(CO)[N+](=O)[O-] + [H]", "bond_dissociation_enthalpy_kj_per_mol": 305.4}
{"bond": "C-N", "radicals_formed": "C=C[N]O + O=[N+]([O-])C(CO)C1[CH]CCCN1C(F)(F)F", "bond_dissociation_enthalpy_kj_per_mol": 250.1}
{"bond": "N-O", "radicals_formed": "C=C[N]C1CCCN(C(F)(F)F)C1C(CO)[N+](=O)[O-] + [OH]", "bond_dissociation_enthalpy_kj_per_mol": 206.2}

COC(=O)CCC#N:

{"bond": "C-C", "radicals_formed": "[CH2]CC(=O)OC + [C]#N", "bond_dissociation_enthalpy_kj_per_mol": 504.5}
{"bond": "C-O", "radicals_formed": "C[O] + N#CCC[C]=O", "bond_dissociation_enthalpy_kj_per_mol": 423.9}
{"bond": "C-H", "radicals_formed": "[CH2]OC(=O)CCC#N + [H]", "bond_dissociation_enthalpy_kj_per_mol": 417.8}
{"bond": "C-H", "radicals_formed": "COC(=O)[CH]CC#N + [H]", "bond_dissociation_enthalpy_kj_per_mol": 402.3}
{"bond": "C-C", "radicals_formed": "CO[C]=O + [CH2]CC#N", "bond_dissociation_enthalpy_kj_per_mol": 395.5}
{"bond": "C-H", "radicals_formed": "COC(=O)C[CH]C#N + [H]", "bond_dissociation_enthalpy_kj_per_mol": 391.2}
{"bond": "C-O", "radicals_formed": "[CH3] + N#CCCC([O])=O", "bond_dissociation_enthalpy_kj_per_mol": 375.9}
{"bond": "C-C", "radicals_formed": "[CH2]C(=O)OC + [CH2]C#N", "bond_dissociation_enthalpy_kj_per_mol": 332.0}